**Computed geometry and vibrations (isolated molecules, Å, at the energy minimum)**

Nc1ccc(CCCOc2ccccc2)cc1, C15H17NO:

34
Nc1ccc(CCCOc2ccccc2)cc1
N -0.583 -3.996 2.665
C 0.207 -2.984 2.106
C -0.229 -1.659 2.107
C 0.532 -0.666 1.503
C 1.745 -0.959 0.880
C 2.543 0.111 0.186
C 2.267 0.176 -1.320
C 0.810 0.416 -1.644
O 0.433 1.644 -1.034
C -0.865 2.031 -1.155
C -1.196 3.235 -0.528
C -2.492 3.718 -0.598
C -3.474 3.011 -1.291
C -3.139 1.816 -1.907
C -1.838 1.315 -1.846
C 2.169 -2.288 0.880
C 1.417 -3.289 1.482
H -1.193 -3.676 3.399
H -0.060 -4.803 2.962
H -1.170 -1.406 2.578
H 0.175 0.356 1.510
H 2.313 1.080 0.627
H 3.609 -0.068 0.336
H 2.561 -0.765 -1.791
H 2.868 0.969 -1.768
H 0.191 -0.395 -1.251
H 0.659 0.479 -2.725
H -0.422 3.772 0.000
H -2.737 4.652 -0.113
H -4.484 3.391 -1.347
H -3.890 1.256 -2.447
H -1.602 0.383 -2.333
H 3.109 -2.546 0.408
H 1.769 -4.312 1.469

Harmonic vibrations (cm^-1): 15, 32, 35, 65, 88, 118, 191, 202, 242, 262, 298, 315, 376, 404, 417, 418, 423, 450, 496, 516, 556, 612, 622, 650, 653, 703, 726, 740, 765, 808, 830, 832, 835, 841, 862, 897, 909, 953, 972, 976, 977, 995, 1014, 1034, 1046, 1059, 1074, 1099, 1108, 1122, 1143, 1170, 1193, 1198, 1199, 1238, 1245, 1282, 1301, 1310, 1331, 1339, 1356, 1359, 1371, 1389, 1429, 1471, 1479, 1491, 1496, 1518, 1537, 1559, 1633, 1636, 1652, 1657, 1675, 3016, 3037, 3049, 3063, 3087, 3103, 3160, 3165, 3177, 3181, 3183, 3190, 3202, 3211, 3223, 3563, 3664
Zero-point energy: 757.0 kJ/mol
Entropy at 298.15 K (vibrations below 60 cm^-1 counted as 60): 517.2 J/(mol K)
Rotational constants (GHz): 0.781, 0.247, 0.209

CC[C@H](c1ccccc1)C(F)F, C10H12F2:

24
CC[C@H](c1ccccc1)C(F)F
C -0.042 -0.839 -2.444
C 0.992 -1.144 -1.371
C 0.364 -1.183 0.025
C -0.223 0.143 0.450
C 0.573 1.284 0.572
C 0.014 2.496 0.960
C -1.347 2.588 1.229
C -2.149 1.460 1.105
C -1.586 0.247 0.721
C 1.339 -1.702 1.061
F 1.656 -2.999 0.793
F 2.509 -1.006 1.036
H 0.413 -0.838 -3.433
H -0.836 -1.587 -2.441
H -0.501 0.136 -2.282
H 1.784 -0.394 -1.388
H 1.463 -2.107 -1.568
H -0.447 -1.917 0.015
H 1.633 1.224 0.370
H 0.645 3.369 1.055
H -1.779 3.532 1.530
H -3.209 1.522 1.305
H -2.215 -0.628 0.622
H 0.948 -1.657 2.077

Harmonic vibrations (cm^-1): 36, 71, 79, 108, 174, 180, 255, 265, 301, 327, 401, 411, 519, 558, 624, 629, 711, 719, 758, 780, 845, 861, 899, 932, 990, 996, 1008, 1019, 1047, 1057, 1084, 1104, 1108, 1153, 1174, 1184, 1204, 1229, 1276, 1307, 1333, 1350, 1373, 1384, 1411, 1417, 1425, 1490, 1500, 1507, 1515, 1534, 1632, 1654, 3036, 3041, 3058, 3095, 3099, 3116, 3123, 3172, 3184, 3194, 3203, 3210
Zero-point energy: 523.0 kJ/mol
Entropy at 298.15 K (vibrations below 60 cm^-1 counted as 60): 440.9 J/(mol K)
Rotational constants (GHz): 1.465, 0.613, 0.545

O=NO/C=C/Cl, C2H2ClNO2:

8
O=NO/C=C/Cl
O -2.412 1.196 -1.494
N -1.585 0.397 -1.360
O -0.761 0.708 -0.182
C 0.201 -0.257 -0.043
C 1.050 -0.198 0.976
Cl 2.268 -1.395 1.178
H 0.208 -1.033 -0.795
H 1.031 0.581 1.720

Harmonic vibrations (cm^-1): 76, 139, 161, 298, 322, 402, 610, 784, 796, 900, 924, 1169, 1257, 1313, 1682, 1764, 3209, 3237
Zero-point energy: 113.9 kJ/mol
Entropy at 298.15 K (vibrations below 60 cm^-1 counted as 60): 339.7 J/(mol K)
Rotational constants (GHz): 29.030, 0.943, 0.914

O=NO/C=C\Cl, C2H2ClNO2:

8
O=NO/C=C\Cl
O -2.723 -0.257 -1.294
N -1.616 0.078 -1.339
O -0.934 -0.243 -0.071
C 0.366 0.161 -0.158
C 1.220 0.013 0.849
Cl 0.783 -0.692 2.351
H 0.662 0.606 -1.098
H 2.243 0.334 0.760

Harmonic vibrations (cm^-1): 86, 120, 179, 300, 466, 473, 687, 725, 789, 839, 897, 1118, 1256, 1361, 1686, 1770, 3202, 3250
Zero-point energy: 114.9 kJ/mol
Entropy at 298.15 K (vibrations below 60 cm^-1 counted as 60): 337.9 J/(mol K)
Rotational constants (GHz): 10.509, 1.253, 1.120

O=C(Nc1ccccc1)c1cccc2nnc3c(c12)CC3, C17H13N3O:

34
O=C(Nc1ccccc1)c1cccc2nnc3c(c12)CC3
O 0.069 1.311 0.656
C -0.015 0.575 -0.309
N -1.166 0.348 -1.012
C -2.441 0.904 -0.804
C -2.688 1.942 0.095
C -3.984 2.434 0.220
C -5.030 1.911 -0.529
C -4.776 0.877 -1.423
C -3.490 0.376 -1.560
C 1.171 -0.171 -0.835
C 1.421 -0.270 -2.181
C 2.577 -0.926 -2.670
C 3.472 -1.488 -1.804
C 3.252 -1.413 -0.403
N 4.206 -2.021 0.370
N 4.110 -2.026 1.680
C 3.033 -1.408 2.179
C 2.032 -0.772 1.484
C 2.095 -0.740 0.089
C 1.284 -0.399 2.747
C 2.434 -1.130 3.539
H -1.116 -0.372 -1.712
H -1.882 2.346 0.681
H -4.170 3.238 0.918
H -6.031 2.303 -0.417
H -5.577 0.457 -2.015
H -3.295 -0.431 -2.256
H 0.742 0.191 -2.888
H 2.747 -0.973 -3.736
H 4.362 -1.997 -2.145
H 1.205 0.670 2.918
H 0.300 -0.852 2.846
H 3.025 -0.481 4.181
H 2.124 -2.012 4.095

Harmonic vibrations (cm^-1): 23, 31, 52, 73, 102, 132, 156, 196, 213, 216, 253, 281, 306, 348, 404, 412, 463, 484, 489, 511, 521, 528, 556, 573, 608, 626, 653, 679, 703, 731, 758, 767, 769, 784, 792, 841, 846, 857, 888, 899, 921, 950, 974, 985, 1001, 1004, 1006, 1016, 1045, 1050, 1085, 1088, 1102, 1110, 1120, 1174, 1183, 1189, 1200, 1204, 1208, 1241, 1244, 1265, 1290, 1343, 1356, 1367, 1391, 1418, 1463, 1468, 1477, 1482, 1533, 1540, 1567, 1582, 1622, 1645, 1653, 1656, 1740, 3079, 3085, 3135, 3151, 3165, 3176, 3188, 3198, 3199, 3212, 3216, 3257, 3628
Zero-point energy: 694.9 kJ/mol
Entropy at 298.15 K (vibrations below 60 cm^-1 counted as 60): 536.1 J/(mol K)
Rotational constants (GHz): 0.679, 0.172, 0.144

C/C(Cl)=C/B(O)O, C3H6BClO2:

13
C/C(Cl)=C/B(O)O
C 1.882 -0.947 0.912
C 0.873 -0.251 0.062
Cl 1.580 0.350 -1.428
C -0.419 -0.074 0.342
B -1.543 0.635 -0.480
O -1.387 1.243 -1.686
O -2.782 0.628 0.087
H 2.306 -1.797 0.379
H 1.415 -1.295 1.830
H 2.701 -0.271 1.159
H -0.722 -0.496 1.295
H -0.483 1.198 -2.006
H -3.422 1.079 -0.467

Harmonic vibrations (cm^-1): 55, 141, 176, 208, 286, 325, 415, 460, 555, 560, 621, 633, 669, 829, 865, 1022, 1048, 1063, 1069, 1104, 1259, 1387, 1416, 1441, 1481, 1494, 1690, 3046, 3117, 3142, 3148, 3828, 3859
Zero-point energy: 253.7 kJ/mol
Entropy at 298.15 K (vibrations below 60 cm^-1 counted as 60): 368.3 J/(mol K)
Rotational constants (GHz): 3.652, 1.360, 0.997